Conformers of CP(C)CC(=O)NCF (calculated, isolated molecules, atoms numbered as in the SMILES, hydrogens last, machine-learned potential, ±0.1 kcal/mol):

conformer: shape | relative energy (kcal/mol)
- 1: C1-P2-C4-C5 -171°; P2-C4-C5-O6 130°; C4-C5-N7-C8 -173°; C5-N7-C8-F9 93° | 0.00
- 2: C1-P2-C4-C5 65°; P2-C4-C5-O6 -121°; C4-C5-N7-C8 175°; C5-N7-C8-F9 -93° | 0.00
- 3: C1-P2-C4-C5 -57°; P2-C4-C5-O6 79°; C4-C5-N7-C8 -13°; C5-N7-C8-F9 -74° | 1.47
- 4: C1-P2-C4-C5 -163°; P2-C4-C5-O6 99°; C4-C5-N7-C8 20°; C5-N7-C8-F9 87° | 2.88
- 5: C1-P2-C4-C5 50°; P2-C4-C5-O6 5°; C4-C5-N7-C8 12°; C5-N7-C8-F9 76° | 3.51